Reaction thermochemistry (computed, gas phase, 298.15 K, ±0.7 kcal/mol)

{"reaction": "CC(=O)ON=CF + C[SiH3] -> O=C(C[SiH3])ON=CF + C", "type": "reverse of the exchange of groups with methane", "delta_h_kcal_per_mol": -1.1}
{"reaction": "O=C(ON=CF)C([SiH3])Cl + Cl -> O=C(C[SiH3])ON=CF + ClCl", "type": "reverse of the chlorination of a saturated carbon", "delta_h_kcal_per_mol": 22.1}
{"reaction": "O=C(C[SiH3])ONCF -> O=C(C[SiH3])ON=CF + [H][H]", "type": "reverse of the hydrogenation of the C=N bond", "delta_h_kcal_per_mol": 24.6}
{"reaction": "CC[SiH3] + O=CON=CF -> O=C(C[SiH3])ON=CF + C", "type": "reverse of the exchange of groups with methane", "delta_h_kcal_per_mol": -10.8}
{"reaction": "O=C(ON=CCCO)C(Cl)c1ccc(Cl)cc1 + Cl -> O=C(Cc1ccc(Cl)cc1)ON=CCCO + ClCl", "type": "reverse of the chlorination of a saturated carbon", "delta_h_kcal_per_mol": 24.8}
{"reaction": "C=CC=NOC(=O)Cc1ccc(Cl)cc1 + O -> O=C(Cc1ccc(Cl)cc1)ON=CCCO", "type": "reverse of the loss of water", "delta_h_kcal_per_mol": -8.0}
{"reaction": "O=C(Cc1ccc(Cl)cc1Cl)ON=CCCO + Cl -> O=C(Cc1ccc(Cl)cc1)ON=CCCO + ClCl", "type": "reverse of the chlorination of the aromatic ring", "delta_h_kcal_per_mol": 28.8}
{"reaction": "CC=NOC(=O)Cc1ccc(Cl)cc1 + CCO -> O=C(Cc1ccc(Cl)cc1)ON=CCCO + C", "type": "reverse of the exchange of groups with methane", "delta_h_kcal_per_mol": -4.3}